Electron affinities of radicals (computed, isolated molecules, 298.15 K, from a machine-learned potential, ±0.7 kcal/mol)

radical	anion	electron affinity (kcal/mol)
CC(C)n1nnc([N]COCn2nnc(N)n2)n1	CC(C)n1nnc([N-]COCn2nnc(N)n2)n1	56.7
CC(C)n1nnc(NCOCn2nnc([NH])n2)n1	CC(C)n1nnc(NCOCn2nnc([NH-])n2)n1	56.7